Calculated isomers (isolated molecules, 298.15 K)

C16H24F2N2O2S2 (±1.4 kJ/mol):

isomer,relative enthalpy (kJ/mol)
CS[C@@]1(/C=C(/C(F)F)C2CCCCC2)NCS[C@]2(C(N)=O)CO[C@H]21,75
CS[C@@]1(/C=C(/C(F)F)C2CCCCC2)NCS[C@@]2(C(N)=O)CO[C@@H]12,0
CS[C@@]1(/C=C(\C(F)F)C2CCCCC2)NCS[C@@]2(C(N)=O)CO[C@@H]12,15

C10H12O2 (±0.9 kJ/mol):

isomer,relative enthalpy (kJ/mol)
C=C[C@@H](C#CC)O/C=C/C(C)=O,0
C=C[C@@H](C#CC)O/C=C\C(C)=O,7

C12H17F2N5 (±1.2 kJ/mol):

isomer,relative enthalpy (kJ/mol)
C=C[C@@H]1CC[C@H](N(C)c2ccnnn2)CN1C(F)F,9
C=C[C@@H]1CC[C@@H](N(C)c2ccnnn2)CN1C(F)F,0

C3H5N3O5 (±2 kJ/mol):

isomer,relative enthalpy (kJ/mol)
O=C(C[N+](=O)[O-])NC[N+](=O)[O-],291
O=CN(C[N+](=O)[O-])C[N+](=O)[O-],326
O=C(O)CNC(=O)N[N+](=O)[O-],9
CC(=O)ONC(=O)N[N+](=O)[O-],193
NC(=O)[C@@H](N[N+](=O)[O-])C(=O)O,0
O=C(CN[N+](=O)[O-])C[N+](=O)[O-],403
CC(=O)NN(C(=O)O)[N+](=O)[O-],121

C7H10O5S (±2 kJ/mol):

isomer,relative enthalpy (kJ/mol)
CC(=O)OCOC(=O)/C=C/[S@@](C)=O,120
CC(=O)CC(=O)/C=C(\O)S(C)(=O)=O,116
COC(=O)C(=O)/C=C\[C@@H](O)[S@@](C)=O,183
COC(=O)COC(=S)CCC(=O)O,13
COC(=O)CC(=O)OC(=O)CSC,0
C[S@@](=O)/C=C/C(=O)OCCC(=O)O,90

C6H6F6O2 (±3 kJ/mol):

isomer,relative enthalpy (kJ/mol)
CC(=O)O[C@@H](CC(F)(F)F)C(F)(F)F,0
FC(F)(F)OC(OC(F)(F)F)C1CC1,134
O=C(C[C@@H](O)C(F)(F)F)CC(F)(F)F,49

C9H12O5 (±1 kJ/mol):

isomer,relative enthalpy (kJ/mol)
CC(=O)C[C@@H]1COC(=O)[C@@H]1CC(=O)O,8
CC(=O)C[C@@H]1COC(=O)[C@H]1CC(=O)O,0

C15H28N4O3 (±1.3 kJ/mol):

isomer,relative enthalpy (kJ/mol)
CC(=O)N[C@@]1(OCC(C)C)CC[C@@H]2NCNC[C@@H]2[C@@H]1/C=N\O,28
CC(=O)N[C@@]1(OCC(C)C)CC[C@@H]2NCNC[C@H]2[C@@H]1/C=N/O,0
CC(=O)N[C@@]1(OCC(C)C)CC[C@@H]2NCNC[C@H]2[C@@H]1/C=N\O,15
CC(=O)N[C@@]1(OCC(C)C)CC[C@@H]2NCNC[C@@H]2[C@H]1/C=N\O,37